Conformers (calculated, isolated molecules, atoms numbered as in the SMILES, hydrogens last, from a machine-learned potential, ±0.1 kcal/mol)

C[C@H]1CCCC[C@H](C(C)(C)C)C1:

conformer: shape | energy above the lowest (kcal/mol)
1: C6-C7-C8-C9 66° | 0.00
2: C6-C7-C8-C9 -74° | 1.45
3: C6-C7-C8-C9 -59° | 2.16
4: C6-C7-C8-C9 166° | 3.16
5: C6-C7-C8-C9 162° | 5.30

C[C@H]1CCCC[C@@H](C(C)(C)C)C1:

1: C6-C7-C8-C9 -47° | 0.00
2: C6-C7-C8-C9 -62° | 0.80

O=C(N[C@]12CC[C@H]1CCN2)N[C@@]12CCC[C@H]1[C@@H]1OCCC[C@@H]1CS2:

1: O1-C2-N3-C4 -6°; C2-N3-C4-C5 166°; O1-C2-N11-C12 -11°; C2-N11-C12-C13 70° | 0.00
2: O1-C2-N3-C4 4°; C2-N3-C4-C5 -69°; O1-C2-N11-C12 -137°; C2-N11-C12-C13 51° | 1.37
3: O1-C2-N3-C4 -6°; C2-N3-C4-C5 167°; O1-C2-N11-C12 7°; C2-N11-C12-C13 -99° | 1.95
4: O1-C2-N3-C4 -13°; C2-N3-C4-C5 -69°; O1-C2-N11-C12 17°; C2-N11-C12-C13 176°; N11 on C12 axial; C13 on C12 equatorial; C15 on C16 equatorial; O18 on C17 equatorial; C21 on C22 axial; C16 on C17 axial; C23 on C22 equatorial | 3.27
5: O1-C2-N3-C4 14°; C2-N3-C4-C5 50°; O1-C2-N11-C12 1°; C2-N11-C12-C13 -96° | 3.30